**Calculated geometry (gas phase, Å, at the energy minimum)**

CC(C)[C@@H]1C[C@@H](C(N)=O)CCC1=O, C10H17NO2

Rotational constants (GHz): 1.200, 0.547, 0.435

30
CC(C)[C@@H]1C[C@@H](C(N)=O)CCC1=O
C -2.1053 0.1901 -0.6267
H 0.2708 -1.4488 1.2807
C -1.1431 -0.9468 -0.2848
C -0.5678 1.7935 0.5277
C 0.3921 0.6894 0.9288
C 1.6019 0.6427 -0.0263
H 2.2369 -1.3993 0.4365
H -0.7865 -3.2042 -1.5282
N -1.5063 -3.2932 -0.8391
C 2.6293 -0.3837 0.4378
H -2.6246 -0.0194 -1.5627
O -2.8463 -2.3194 0.6920
H 3.1255 1.9746 -0.7885
H -1.1375 -0.5528 1.8086
C -0.3939 -0.6271 1.0125
H 0.7638 0.9499 1.9228
H 1.2557 0.3521 -1.0225
C -1.9225 -2.2347 -0.0938
H -0.6841 1.5103 -1.5738
H -2.8623 0.2349 0.1576
H 1.5712 2.7670 -0.5322
H 2.5821 2.3615 0.8468
H -0.4264 -1.0755 -1.1012
H 3.5021 -0.3648 -0.2145
H -2.0655 2.3581 -0.8683
C 2.2547 2.0172 -0.1352
O -0.6960 2.8079 1.1785
H -2.0086 -4.1583 -0.7590
H 2.9642 -0.1527 1.4507
C -1.3735 1.5314 -0.7242

COC(=O)c1cc2nccnc2cc1NC(=O)c1cnn[nH]1, C13H10N6O3

Rotational constants (GHz): 0.438, 0.172, 0.124

32
COC(=O)c1cc2nccnc2cc1NC(=O)c1cnn[nH]1
C 0.9534 2.7184 -0.5527
C -2.4429 -2.8246 0.0165
H 2.6321 1.8082 0.4138
N -1.0561 3.5338 -1.6205
N -0.9247 -1.0087 -0.0195
C -1.7505 -3.8395 0.6374
O 1.3288 -1.7807 1.1325
C -0.3691 2.5247 -1.0073
O -3.0267 -0.7615 -0.9303
O 2.9934 -0.3048 1.2562
N 1.6028 3.9074 -0.6997
C -1.0072 1.2810 -0.8351
H 3.8678 -2.1886 1.2427
H 3.2700 -1.6432 2.8205
C -2.1743 -1.4247 -0.3653
H 4.7218 -0.8810 2.1107
C -0.4107 4.6649 -1.7501
C 3.7597 -1.3325 1.9022
H 1.4063 5.8139 -1.4228
H -0.9329 5.4815 -2.2333
C 1.0055 0.4310 0.2437
C 0.9203 4.8557 -1.2898
H -0.7487 -3.8518 1.0296
C 1.7600 -0.6640 0.9105
N -2.5535 -4.9322 0.7056
N -3.7060 -4.6433 0.1586
H -2.0163 1.1572 -1.1894
C -0.3429 0.2411 -0.2194
H -4.4208 -2.9356 -0.7120
N -3.6410 -3.3795 -0.2552
H -0.3194 -1.6727 0.4499
C 1.6216 1.6495 0.0716

C=C[C@@H](CO)N/C=C\c1ccc(OC)cc1, C13H17NO2

Rotational constants (GHz): 0.897, 0.225, 0.205

33
C=C[C@@H](CO)N/C=C\c1ccc(OC)cc1
C 1.6283 1.5286 -2.7672
H -0.0728 -1.2489 3.6387
C -0.7451 0.7292 3.2271
N -0.0326 -0.9781 1.5880
C 0.4240 -0.5825 -1.4415
C 2.0518 -0.3477 0.4637
H -0.7848 -0.3031 -5.3487
H -1.1591 1.2699 -6.0853
C 1.3467 -0.7767 1.5235
C 1.5114 0.0511 -0.8404
H 0.3439 0.6596 5.0265
O 0.1181 1.3830 -4.5433
H -1.2782 -2.8245 1.8675
H 2.9674 1.6087 -1.1109
H -2.5340 -1.2740 3.8095
H -0.5205 -0.5028 0.8369
H -0.0226 -1.4465 -0.9676
C -0.0767 -0.1697 -2.6778
H 3.1200 -0.2487 0.6021
C 0.5224 0.8948 -3.3403
H -0.2705 2.3265 4.5192
C -2.0474 -1.3722 2.8413
C 2.1113 1.1081 -1.5440
H -0.9154 -0.6950 -3.1079
O -1.9610 -2.7471 2.5433
C -0.9914 0.7497 -5.1484
H -1.2769 1.3591 2.5199
H -2.6635 -0.8463 2.0994
H 1.8656 -1.0232 2.4408
H 2.0890 2.3473 -3.3012
C -0.1966 1.2688 4.3135
C -0.6690 -0.7285 2.8861
H -1.8820 0.8308 -4.5225

C=C[C@@H](S/C=C\CCl)c1ccc(F)cc1, C12H12ClFS

Rotational constants (GHz): 0.809, 0.190, 0.168

27
C=C[C@@H](S/C=C\CCl)c1ccc(F)cc1
H 1.0250 2.5569 -0.6000
C -1.9542 3.5872 0.5696
C 0.5074 0.0993 0.4119
H -1.9711 0.3644 1.5304
H 2.9777 -0.4706 1.4363
C -0.3691 1.3248 0.4660
H 1.4012 0.3211 -0.1708
C 2.1588 -0.6366 2.1245
C -0.7266 3.6617 -0.0600
C 0.0192 -3.2813 -2.8352
F -2.7255 4.6849 0.6193
Cl 1.0501 -3.3788 -4.3015
C 0.8620 -3.3171 -1.6119
C -2.4186 2.4195 1.1479
C 0.0623 2.5177 -0.1083
H -0.6586 -4.1289 -2.8929
H 2.4030 -0.9932 3.1144
H -0.5483 -2.3576 -2.9050
C -1.6160 1.2875 1.0922
H 0.0877 -0.5708 2.4654
S -0.4376 -1.1818 -0.5071
C 0.8978 -0.3974 1.7666
H -3.3872 2.4058 1.6246
C 0.7620 -2.4524 -0.5959
H 1.4066 -2.5479 0.2694
H 1.5965 -4.1097 -1.5489
H -0.4045 4.5931 -0.5009